Computed conformers (isolated molecules, atoms numbered as in the SMILES, hydrogens last, ±0.004 eV)

**COC(=N)Cc1ccc(N)cc1**

conformer: shape, relative energy (eV)
1: C1-O2-C3-N4 0°; O2-C3-C5-C6 180°; C3-C5-C6-C7 -86°; C8-C9-N10-H21 157°, 0.000
2: C1-O2-C3-N4 0°; O2-C3-C5-C6 -179°; C3-C5-C6-C7 89°; C8-C9-N10-H21 156°, 0.002
3: C1-O2-C3-N4 3°; O2-C3-C5-C6 74°; C3-C5-C6-C7 96°; C8-C9-N10-H21 -27°, 0.074
4: C1-O2-C3-N4 2°; O2-C3-C5-C6 77°; C3-C5-C6-C7 -79°; C8-C9-N10-H21 27°, 0.074

**CC(=O)NCN(c1nc(N)c(C(F)F)s1)c1nocc1C**

1: C1-C2-N4-C5 177°; C2-N4-C5-N6 -116°; N4-C5-N6-C7 75°; C5-N6-C7-N8 -152°; N8-C9-N10-H28 -21°, 0.000
2: C1-C2-N4-C5 173°; C2-N4-C5-N6 -91°; N4-C5-N6-C7 75°; C5-N6-C7-N8 62°; N8-C9-N10-H28 -21°, 0.009
3: C1-C2-N4-C5 176°; C2-N4-C5-N6 -90°; N4-C5-N6-C7 78°; C5-N6-C7-N8 66°; N8-C9-N10-H28 146°, 0.027
4: C1-C2-N4-C5 -172°; C2-N4-C5-N6 74°; N4-C5-N6-C7 -136°; C5-N6-C7-N8 -131°; N8-C9-N10-H28 25°, 0.034
5: C1-C2-N4-C5 18°; C2-N4-C5-N6 72°; N4-C5-N6-C7 -149°; C5-N6-C7-N8 34°; N8-C9-N10-H28 155°, 0.152

**OCCON[C@@H]1CCN[C@@H](C(F)F)C1**

1: H15-O1-C2-C3 -42°; O1-C2-C3-O4 78°; C2-C3-O4-N5 -60°; C3-O4-N5-C6 -119°; O4-N5-C6-C7 70°; N5 on C6 equatorial; C11 on C10 axial, 0.000
2: H15-O1-C2-C3 54°; O1-C2-C3-O4 -63°; C2-C3-O4-N5 176°; C3-O4-N5-C6 131°; O4-N5-C6-C7 -71°; N5 on C6 equatorial; C11 on C10 axial, 0.012
3: H15-O1-C2-C3 54°; O1-C2-C3-O4 -64°; C2-C3-O4-N5 173°; C3-O4-N5-C6 -125°; O4-N5-C6-C7 70°; N5 on C6 equatorial; C11 on C10 axial, 0.034
4: H15-O1-C2-C3 54°; O1-C2-C3-O4 -63°; C2-C3-O4-N5 177°; C3-O4-N5-C6 129°; O4-N5-C6-C7 -72°; N5 on C6 equatorial; C11 on C10 axial, 0.067
5: H15-O1-C2-C3 68°; O1-C2-C3-O4 178°; C2-C3-O4-N5 176°; C3-O4-N5-C6 -134°; O4-N5-C6-C7 -167°; N5 on C6 equatorial; C11 on C10 axial, 0.120

**OCCON[C@@H]1CCN[C@H](C(F)F)C1**

1: H15-O1-C2-C3 41°; O1-C2-C3-O4 -58°; C2-C3-O4-N5 -75°; C3-O4-N5-C6 -129°; O4-N5-C6-C7 -167°; N5 on C6 equatorial; C11 on C10 equatorial, 0.000
2: H15-O1-C2-C3 -53°; O1-C2-C3-O4 63°; C2-C3-O4-N5 -178°; C3-O4-N5-C6 -126°; O4-N5-C6-C7 -56°; N5 on C6 equatorial; C11 on C10 equatorial, 0.068
3: H15-O1-C2-C3 44°; O1-C2-C3-O4 -77°; C2-C3-O4-N5 61°; C3-O4-N5-C6 -147°; O4-N5-C6-C7 -167°; N5 on C6 equatorial; C11 on C10 equatorial, 0.074
4: H15-O1-C2-C3 170°; O1-C2-C3-O4 -73°; C2-C3-O4-N5 171°; C3-O4-N5-C6 -123°; O4-N5-C6-C7 70°; N5 on C6 equatorial; C11 on C10 equatorial, 0.109
5: H15-O1-C2-C3 -54°; O1-C2-C3-O4 63°; C2-C3-O4-N5 -177°; C3-O4-N5-C6 -128°; O4-N5-C6-C7 -168°; N5 on C6 equatorial; C11 on C10 equatorial, 0.114

**C#Cc1ccc(CN)c(N(C)c2ccnc3nncnc23)c1**

1: C5-C6-C7-N8 92°; C6-C7-N8-H28 -179°; C6-C9-N10-C11 83°; C9-N10-C12-C13 -140°, 0.000
2: C5-C6-C7-N8 -89°; C6-C7-N8-H28 64°; C6-C9-N10-C11 81°; C9-N10-C12-C13 -139°, 0.002
3: C5-C6-C7-N8 77°; C6-C7-N8-H28 56°; C6-C9-N10-C11 -85°; C9-N10-C12-C13 138°, 0.013
4: C5-C6-C7-N8 12°; C6-C7-N8-H28 -169°; C6-C9-N10-C11 89°; C9-N10-C12-C13 -141°, 0.038
5: C5-C6-C7-N8 74°; C6-C7-N8-H28 60°; C6-C9-N10-C11 88°; C9-N10-C12-C13 -140°, 0.089

**Nc1ccc2cc(CO)oc2c1**

1: H13-N1-C2-C3 -28°; C6-C7-C8-O9 114°; C7-C8-O9-H20 56°, 0.000
2: H13-N1-C2-C3 -157°; C6-C7-C8-O9 111°; C7-C8-O9-H20 -52°, 0.016
3: H13-N1-C2-C3 -28°; C6-C7-C8-O9 4°; C7-C8-O9-H20 -178°, 0.070